**Enthalpies of isomers, calculated (isolated molecules, 298.15 K, ±1.1 kJ/mol)**

**C14H13BFNO3**

| isomer | enthalpy above the lowest of these (kJ/mol) |
| --- | --- |
| O=C(N[C@]1(B(O)O)C[C@@H]1F)c1ccc2ccccc2c1 | 0 |
| O=C(N[C@]1(B(O)O)C[C@H]1F)c1ccc2ccccc2c1 | 7 |

**C8H15N3O2**

| isomer | enthalpy above the lowest of these (kJ/mol) |
| --- | --- |
| CC(=O)[C@H]1CN[C@]2(NO)CCN[C@H]12 | 0 |
| CC(=O)[C@H]1CN[C@@]2(NO)CCN[C@@H]12 | 4 |
| CC(=O)[C@H]1CN[C@]2(NO)CCN[C@@H]12 | 62 |
| CC(=O)[C@H]1CN[C@@]2(NO)CCN[C@H]12 | 63 |

**C14H17NO2**

| isomer | enthalpy above the lowest of these (kJ/mol) |
| --- | --- |
| O=[N+]([O-])c1ccc([C@H]2C[C@@H]3CCC[C@H]2C3)cc1 | 0 |
| O=[N+]([O-])c1ccc([C@H]2C[C@H]3CCC[C@@H]2C3)cc1 | 4 |